Computed positions (Å) and forces (meV/Å, ±9), a distorted molecule. Atoms in the order of the SMILES, hydrogens last

# C=C[C@H](O)O/C=C/N

Energy above the relaxed shape: 5407 meV

atom,x (Å),y (Å),z (Å),Fx (meV/Å),Fy (meV/Å),Fz (meV/Å)
C1,-2.864,0.438,-1.610,339,-3327,-1612
C2,-1.865,0.980,-0.953,-531,1898,2880
C3,-0.648,0.197,-0.530,2004,-492,245
O4,-0.586,-1.345,-0.730,5437,5539,-3821
O5,-0.263,0.594,0.876,-6352,105,-3521
C6,0.907,0.240,1.201,-9064,12057,15422
C7,1.710,-0.307,0.640,19489,-12461,-9908
N8,3.355,-0.426,1.065,-3085,-340,-901
H9,-3.805,0.829,-1.858,-796,1176,-101
H10,-2.760,-0.621,-2.057,74,1640,1008
H11,-1.997,2.080,-0.460,662,-2834,-1272
H12,0.154,0.545,-1.155,672,-57,-107
H13,-1.277,-1.453,-0.247,-7181,-2610,4844
H14,1.193,0.843,2.337,-745,-1834,-3175
H15,1.564,-0.925,-0.238,228,401,25
H16,3.671,-1.424,1.157,-1000,1252,-77
H17,3.445,0.011,1.976,-150,-112,72